Geometry and vibrations (computed, gas phase, Å, at the energy minimum)

**CC(=O)Nc1nccc(NC(=O)c2cncnc2)n1, C11H10N6O2**

Frequencies (harmonic, cm-1): 26, 31, 47, 58, 67, 88, 137, 166, 197, 207, 217, 234, 264, 311, 371, 381, 401, 433, 463, 485, 564, 567, 605, 622, 638, 691, 703, 714, 732, 755, 760, 808, 818, 858, 879, 911, 943, 997, 1000, 1013, 1019, 1027, 1046, 1063, 1067, 1117, 1121, 1162, 1200, 1217, 1250, 1295, 1319, 1330, 1356, 1373, 1376, 1418, 1447, 1459, 1462, 1482, 1496, 1516, 1572, 1601, 1627, 1634, 1647, 1759, 1766, 3072, 3150, 3159, 3179, 3185, 3197, 3201, 3278, 3605, 3617
Zero-point energy: 568.4 kJ/mol
Entropy at 298.15 K (vibrations below 60 cm^-1 counted as 60): 545.2 J/(mol K)
Rotational constants (GHz): 1.084, 0.142, 0.126

29
CC(=O)Nc1nccc(NC(=O)c2cncnc2)n1 C11H10N6O2
C -4.5666 0.5546 -2.9592
C 1.5025 -0.5962 1.7693
C -3.2102 0.9486 -3.4580
N -2.9893 -0.1460 -0.6763
C 5.5910 -0.0127 2.1439
C 2.9717 -0.3540 1.8560
H 3.1419 1.3819 0.5701
N -0.6629 0.2950 -0.9494
C -1.4499 -0.6527 1.0979
C -1.9351 0.2821 -1.3635
H -4.5885 -0.5012 -2.7021
H -5.2751 0.7746 -3.7503
C -0.4328 -0.1728 0.2730
H 3.2541 -1.9710 3.2412
C -2.7169 -0.6051 0.5484
N 0.9096 -0.1172 0.6267
O 0.9057 -1.1789 2.6506
N 4.9669 0.8467 1.3399
H -3.5674 -0.9552 1.1185
H -1.2536 -1.0361 2.0820
H -1.2382 1.0738 -3.0784
C 3.6533 0.6653 1.2026
O -3.0259 1.4195 -4.5602
N 5.0443 -1.0174 2.8334
N -2.0961 0.7760 -2.6405
H -4.8159 1.0995 -2.0526
C 3.7320 -1.1739 2.6877
H 1.4937 0.2506 -0.1064
H 6.6579 0.1223 2.2557

**CC(=O)Nc1nccc(OC(F)(F)F)n1, C7H6F3N3O2**

Frequencies (harmonic, cm-1): 34, 50, 69, 84, 92, 175, 196, 216, 244, 307, 352, 374, 406, 433, 466, 536, 566, 567, 624, 650, 702, 707, 715, 730, 789, 803, 829, 877, 945, 1006, 1008, 1034, 1065, 1092, 1107, 1220, 1252, 1254, 1278, 1297, 1314, 1338, 1416, 1441, 1464, 1484, 1501, 1539, 1631, 1652, 1771, 3071, 3149, 3179, 3191, 3248, 3600
Zero-point energy: 371.7 kJ/mol
Entropy at 298.15 K (vibrations below 60 cm^-1 counted as 60): 478.8 J/(mol K)
Rotational constants (GHz): 0.865, 0.462, 0.318

21
CC(=O)Nc1nccc(OC(F)(F)F)n1 C7H6F3N3O2
H 2.8360 2.2643 0.1301
H -2.2361 -0.4969 -0.5195
F -1.1753 3.4476 1.8664
N 2.0998 -0.8293 -1.0025
C 0.9348 1.2464 0.2652
H 0.6781 -2.6609 -1.3773
H 3.8347 0.2663 -1.0514
F -1.1846 1.3222 2.1580
F -1.7557 2.1526 0.2573
H -1.7692 -1.1814 1.0155
H -3.0931 -1.9416 0.0882
C 2.8010 0.2723 -0.7328
O -1.5134 -3.4587 -1.0686
C 2.2702 1.3743 -0.0873
C -1.1903 -2.3591 -0.6766
N 0.1294 -1.9623 -0.8991
N 0.2013 0.1859 0.0242
C -0.9329 2.2870 1.2864
C 0.8252 -0.8140 -0.6065
C -2.1373 -1.4333 0.0240
O 0.3775 2.3187 0.9067

**CC(=O)Nc1ncccc1S(=O)(=O)c1ccco1, C11H10N2O4S**

Frequencies (harmonic, cm-1): 20, 43, 48, 56, 85, 111, 153, 170, 192, 208, 236, 283, 293, 330, 348, 386, 405, 444, 490, 540, 560, 565, 576, 603, 629, 651, 669, 751, 762, 774, 788, 812, 830, 857, 897, 906, 932, 958, 990, 1004, 1029, 1034, 1064, 1068, 1094, 1098, 1146, 1167, 1191, 1228, 1231, 1262, 1274, 1326, 1350, 1388, 1412, 1416, 1427, 1463, 1484, 1495, 1503, 1539, 1598, 1621, 1633, 1761, 3069, 3148, 3176, 3180, 3210, 3225, 3265, 3274, 3293, 3534
Zero-point energy: 538.5 kJ/mol
Entropy at 298.15 K (vibrations below 60 cm^-1 counted as 60): 532.9 J/(mol K)
Rotational constants (GHz): 0.473, 0.393, 0.289

28
CC(=O)Nc1ncccc1S(=O)(=O)c1ccco1 C11H10N2O4S
C 2.6495 2.3508 -0.2451
H 0.3812 -1.1127 2.7047
N -1.1756 -1.9238 0.7824
O 1.9941 0.9029 -1.8203
C 0.8951 1.5133 -1.3083
H -0.6996 -1.5439 -3.0367
H 0.5413 3.0069 0.2337
H 3.2833 2.9219 0.4088
O -1.5953 1.9478 -1.3238
O -0.5913 0.8322 -3.3150
H -0.9148 -3.8308 -1.9845
C -1.0861 -0.7167 0.2308
C -0.8395 -1.6752 -1.9734
H -0.0963 -0.1926 4.1615
H -1.1682 -3.9487 0.4858
O -1.0464 1.6875 2.8535
C 3.0534 1.4315 -1.1593
H 4.0175 1.0613 -1.4547
C -0.9512 -2.9302 -1.3920
C -0.4275 -0.5873 3.2070
C 1.2262 2.4032 -0.3354
C -0.8961 -0.5542 -1.1606
C -0.9122 0.5736 2.3911
C -1.0970 -2.9920 -0.0149
H -1.4539 1.2595 0.5784
S -0.6637 1.0242 -1.9039
N -1.1967 0.3973 1.0412
H -1.2303 -1.3058 3.3489